Proton affinities, computed (gas phase, 298.15 K, ±0.5 kcal/mol)

CC(=N)OCC(=O)O

ion formed: atom; proton affinity (kcal/mol)
- CC(=[NH2+])OCC(=O)O: N; 222.2
- CC(=N)[OH+]CC(=O)O: O; 183.7

NC1CCC1CC=NO

- [NH3+]C1CCC1CC=NO: N; 231.3

OC1CCN=N1

- [OH2+]C1CCN=N1: O; 177.5

CSCC(C)CN(C)C

- CSCC(C)C[NH+](C)C: N; 238.0